Geometry and vibrations, calculated (gas phase, Å, at the energy minimum)

COS(=O)(=O)c1cccc(S(C)(=O)=O)c1, C8H10O5S2:

25
COS(=O)(=O)c1cccc(S(C)(=O)=O)c1 C8H10O5S2
C -0.637 -3.283 -1.155
O -0.503 -3.376 0.278
S -1.176 -2.236 1.133
O -1.085 -2.683 2.475
O -2.418 -1.878 0.538
C -0.060 -0.892 0.913
C 1.095 -0.837 1.691
C 1.994 0.204 1.505
C 1.738 1.185 0.551
C 0.576 1.113 -0.208
S 0.250 2.355 -1.425
C -0.799 3.492 -0.575
O -0.516 1.746 -2.471
O 1.487 3.019 -1.708
C -0.337 0.077 -0.041
H -1.687 -3.231 -1.425
H -0.183 -4.188 -1.539
H -0.102 -2.410 -1.525
H 1.270 -1.602 2.433
H 2.893 0.254 2.101
H 2.433 1.994 0.377
H -0.264 3.898 0.279
H -1.029 4.278 -1.291
H -1.706 2.978 -0.269
H -1.235 0.024 -0.641

Frequencies (harmonic, cm-1): 25, 30, 71, 99, 110, 124, 172, 202, 222, 246, 264, 270, 310, 316, 337, 375, 432, 441, 471, 503, 537, 550, 601, 603, 682, 699, 762, 793, 818, 838, 943, 964, 976, 978, 1013, 1016, 1052, 1106, 1109, 1146, 1186, 1187, 1193, 1205, 1229, 1302, 1337, 1354, 1384, 1431, 1448, 1460, 1462, 1476, 1502, 1505, 1512, 1626, 1633, 3059, 3060, 3153, 3166, 3176, 3190, 3200, 3211, 3212, 3219
Zero-point energy: 4.977 eV
Entropy at 298.15 K (vibrations below 60 cm^-1 counted as 60): 511.6 J/(mol K)
Rotational constants (GHz): 0.973, 0.289, 0.262

CS(=O)(=O)CNCS, C3H9NO2S2:

17
CS(=O)(=O)CNCS C3H9NO2S2
C 0.312 2.075 1.070
S -0.972 1.016 0.486
O -1.200 0.004 1.481
O -2.064 1.818 0.020
C -0.257 0.224 -0.947
N 0.946 -0.502 -0.623
C 0.764 -1.818 -0.046
S -0.206 -3.021 -1.030
H 1.202 1.478 1.245
H -0.059 2.504 1.997
H 0.491 2.854 0.334
H -0.042 1.017 -1.660
H -1.075 -0.390 -1.344
H 1.528 -0.562 -1.446
H 0.294 -1.729 0.926
H 1.745 -2.268 0.075
H -1.407 -2.701 -0.537

Frequencies (harmonic, cm-1): 30, 63, 164, 183, 192, 238, 279, 308, 337, 414, 451, 466, 523, 657, 693, 732, 774, 826, 935, 960, 973, 993, 1075, 1165, 1176, 1233, 1287, 1326, 1344, 1360, 1375, 1454, 1465, 1468, 1477, 1510, 2705, 3009, 3066, 3104, 3123, 3172, 3176, 3183, 3556
Zero-point energy: 3.595 eV
Entropy at 298.15 K (vibrations below 60 cm^-1 counted as 60): 408.8 J/(mol K)
Rotational constants (GHz): 2.997, 0.784, 0.743

C=C[C@H](N)c1ccccc1N(CCl)CCC1CCCCC1, C18H27ClN2:

48
C=C[C@H](N)c1ccccc1N(CCl)CCC1CCCCC1 C18H27ClN2
C -1.059 1.896 -1.602
C 0.162 1.363 -1.599
C 0.766 0.577 -2.728
N -0.239 0.230 -3.740
C 1.534 -0.669 -2.320
C 2.699 -0.927 -3.045
C 3.512 -2.021 -2.785
C 3.157 -2.892 -1.765
C 1.998 -2.665 -1.036
C 1.172 -1.568 -1.297
N 0.006 -1.358 -0.513
C -1.220 -1.493 -1.193
Cl -1.698 -3.262 -1.486
C 0.033 -1.911 0.840
C -1.031 -1.311 1.749
C -1.051 0.212 1.809
C 0.291 0.798 2.242
C 0.239 2.321 2.326
C -0.878 2.790 3.252
C -2.221 2.214 2.815
C -2.162 0.693 2.740
H -1.395 2.512 -0.781
H -1.760 1.716 -2.405
H 0.830 1.554 -0.766
H 1.533 1.240 -3.150
H 0.199 -0.323 -4.465
H -0.591 1.071 -4.180
H 2.983 -0.228 -3.822
H 4.412 -2.181 -3.361
H 3.771 -3.753 -1.540
H 1.719 -3.364 -0.263
H -1.182 -1.053 -2.181
H -2.043 -1.094 -0.611
H -0.100 -2.999 0.821
H 1.023 -1.707 1.245
H -0.851 -1.709 2.752
H -2.019 -1.677 1.457
H -1.264 0.592 0.804
H 1.076 0.494 1.547
H 0.557 0.389 3.224
H 0.068 2.729 1.325
H 1.201 2.711 2.664
H -0.661 2.458 4.272
H -0.920 3.880 3.274
H -2.478 2.613 1.828
H -3.011 2.530 3.498
H -1.983 0.289 3.743
H -3.122 0.291 2.406

Frequencies (harmonic, cm-1): 28, 48, 50, 54, 68, 78, 102, 114, 134, 143, 171, 188, 226, 239, 256, 278, 296, 309, 330, 340, 346, 385, 402, 408, 433, 443, 471, 499, 533, 543, 557, 577, 602, 619, 628, 686, 739, 766, 779, 782, 798, 817, 849, 858, 879, 903, 908, 923, 930, 933, 937, 945, 963, 977, 996, 1013, 1017, 1024, 1025, 1053, 1059, 1078, 1082, 1102, 1123, 1130, 1141, 1156, 1161, 1181, 1194, 1203, 1210, 1233, 1243, 1257, 1277, 1294, 1296, 1303, 1306, 1317, 1327, 1331, 1348, 1351, 1362, 1370, 1375, 1386, 1387, 1389, 1394, 1402, 1418, 1425, 1456, 1483, 1486, 1488, 1491, 1492, 1496, 1508, 1512, 1525, 1535, 1624, 1646, 1650, 1690, 2952, 2998, 3000, 3002, 3012, 3014, 3020, 3022, 3037, 3056, 3061, 3068, 3070, 3072, 3078, 3098, 3121, 3148, 3160, 3162, 3188, 3201, 3206, 3220, 3238, 3492, 3581
Zero-point energy: 11.554 eV
Entropy at 298.15 K (vibrations below 60 cm^-1 counted as 60): 621.0 J/(mol K)
Rotational constants (GHz): 0.402, 0.191, 0.176